## Computed geometry of CO/C=C/N(C)CC(N)=O, C6H12N2O2 (isolated molecules, Å, at the energy minimum)

22
CO/C=C/N(C)CC(N)=O C6H12N2O2
O 1.855 1.542 -2.330
H 0.309 -0.837 -2.601
N 2.543 -0.110 -0.932
H -0.592 -2.655 -1.588
O -0.618 1.951 1.732
C -1.005 -1.988 -0.835
H -0.479 0.618 -1.986
C -1.109 1.253 2.856
C -0.342 1.194 0.635
H 2.215 -0.818 -0.299
C 1.626 0.535 -1.689
H -0.003 1.818 -0.178
H -1.302 1.999 3.619
C -0.428 -0.141 0.556
H -0.756 -0.734 1.397
H -1.169 -2.558 0.078
H -0.372 0.535 3.225
H -2.035 0.726 2.615
H 3.422 0.346 -0.768
H -1.973 -1.610 -1.186
N -0.055 -0.916 -0.567
C 0.267 -0.151 -1.754

Rotational constants (GHz): 1.715, 0.864, 0.662